Effects of one substituent, calculated (gas phase, 298.15 K, ±2 kJ/mol):

Deprotonation enthalpy:

substituent      molecule                       product                           deprotonation enthalpy (kJ/mol)
carboxy          CC(C)(C)CNC(=O)NCC(=O)O        CC(C)(C)CNC(=O)[N-]CC(=O)O        1420.9
nitro            CC(C)(C)CNC(=O)NC[N+](=O)[O-]  CC(C)(C)CNC(=O)[N-]C[N+](=O)[O-]  1436.7
cyano            CC(C)(C)CNC(=O)NCC#N           CC(C)(C)CNC(=O)[N-]CC#N           1441.3
carbamoyl        CC(C)(C)CNC(=O)NCC(N)=O        CC(C)(C)CNC(=O)[N-]CC(N)=O        1456.1
trifluoromethyl  CC(C)(C)CNC(=O)NCC(F)(F)F      CC(C)(C)CNC(=O)[N-]CC(F)(F)F      1457.1
acetyl           CC(=O)CNC(=O)NCC(C)(C)C        CC(=O)C[N-]C(=O)NCC(C)(C)C        1470.1
acetamido        CC(=O)NCNC(=O)NCC(C)(C)C       CC(=O)NC[N-]C(=O)NCC(C)(C)C       1471.6
phenyl           CC(C)(C)CNC(=O)NCc1ccccc1      CC(C)(C)CNC(=O)[N-]Cc1ccccc1      1489.9
tert-butyl       CC(C)(C)CNC(=O)NCC(C)(C)C      CC(C)(C)C[N-]C(=O)NCC(C)(C)C      1494.3
vinyl            C=CCNC(=O)NCC(C)(C)C           C=CC[N-]C(=O)NCC(C)(C)C           1494.7
cyclopropyl      CC(C)(C)CNC(=O)NCC1CC1         CC(C)(C)CNC(=O)[N-]CC1CC1         1499.9
H                CNC(=O)NCC(C)(C)C              C[N-]C(=O)NCC(C)(C)C              1508.5

substituent      molecule          product               deprotonation enthalpy (kJ/mol)
nitro            O=[N+]([O-])COCS  O=[N+]([O-])[CH-]OCS  1470.2
formyl           O=CCOCS           O=C[CH-]OCS           1491.6
acetyl           CC(=O)COCS        CC(=O)[CH-]OCS        1504.7
carboxy          O=C(O)COCS        O=C(O)[CH-]OCS        1512.0
methylsulfonyl   CS(=O)(=O)COCS    CS(=O)(=O)[CH-]OCS    1517.1
methoxycarbonyl  COC(=O)COCS       COC(=O)[CH-]OCS       1524.5
cyano            N#CCOCS           N#C[CH-]OCS           1538.4
methylsulfinyl   CS(=O)COCS        CS(=O)[CH-]OCS        1540.2

Proton affinity:

substituent      molecule              product                   proton affinity (kJ/mol)
cyano            N#CNC(=O)NB(O)O       N#CNC(=[OH+])NB(O)O       824.8
fluoro           O=C(NF)NB(O)O         OB(O)NC(=[OH+])NF         829.1
trifluoromethyl  O=C(NB(O)O)NC(F)(F)F  OB(O)NC(=[OH+])NC(F)(F)F  841.3
methoxy          CONC(=O)NB(O)O        CONC(=[OH+])NB(O)O        866.5
H                NC(=O)NB(O)O          NC(=[OH+])NB(O)O          888.4
aminomethyl      NCNC(=O)NB(O)O        NCNC(=[OH+])NB(O)O        903.9
isopropyl        CC(C)NC(=O)NB(O)O     CC(C)NC(=[OH+])NB(O)O     911.3